**Geometry and vibrations (computed, isolated molecules, Å, at the energy minimum)**

COCc1ccnc(N)n1, C6H9N3O

19
COCc1ccnc(N)n1
H 0.531 -3.828 -0.461
C 1.202 2.821 1.666
N 0.191 -1.432 -0.077
H -2.535 -0.083 -2.345
C -0.075 -0.126 -0.069
C -1.756 -0.442 -1.684
H -0.696 -4.050 -1.643
H 0.887 3.853 1.547
C -1.062 0.438 -0.865
H 2.266 2.738 1.424
H -1.262 1.495 -0.846
O 0.422 2.040 0.790
H 1.053 2.514 2.705
H 0.642 0.298 1.882
C 0.775 0.684 0.864
H 1.828 0.537 0.595
N -0.334 -3.526 -0.868
N -1.522 -1.750 -1.718
C -0.555 -2.181 -0.896

Frequencies (harmonic, cm-1): 58, 78, 142, 180, 209, 232, 329, 346, 402, 448, 460, 506, 593, 628, 647, 801, 814, 838, 960, 1006, 1010, 1027, 1042, 1079, 1149, 1172, 1189, 1235, 1243, 1260, 1302, 1369, 1398, 1476, 1486, 1500, 1501, 1505, 1520, 1618, 1631, 1649, 2988, 3000, 3023, 3056, 3145, 3174, 3248, 3611, 3742
Zero-point energy: 97.2 kcal/mol
Entropy at 298.15 K (vibrations below 60 cm^-1 counted as 60): 402.5 J/(mol K)
Rotational constants (GHz): 3.629, 0.731, 0.613

COCc1nccc(O)n1, C6H8N2O2

18
COCc1nccc(O)n1
C 1.562 1.363 -1.735
O 0.456 0.640 -2.237
H 1.349 2.435 -1.711
H -0.899 1.898 -1.305
H -0.264 -1.579 3.195
O -0.443 -3.111 1.073
N -0.587 -1.177 -0.121
H 2.393 1.173 -2.408
H -0.323 0.931 3.016
H 1.835 1.040 -0.727
C -0.463 -1.772 1.050
H -0.523 -3.399 0.156
H -1.521 0.384 -2.021
C -0.395 0.302 2.138
N -0.511 0.942 0.961
C -0.704 0.834 -1.461
C -0.360 -1.069 2.251
C -0.601 0.165 -0.113

Frequencies (harmonic, cm-1): 7, 82, 127, 209, 217, 249, 357, 414, 464, 469, 553, 561, 604, 717, 774, 826, 852, 949, 990, 1004, 1009, 1036, 1112, 1150, 1185, 1201, 1224, 1256, 1294, 1346, 1374, 1401, 1459, 1479, 1493, 1500, 1501, 1514, 1628, 1651, 3004, 3037, 3064, 3122, 3144, 3187, 3234, 3774
Zero-point energy: 89.8 kcal/mol
Entropy at 298.15 K (vibrations below 60 cm^-1 counted as 60): 394.2 J/(mol K)
Rotational constants (GHz): 2.501, 0.932, 0.778

COc1ccc(-c2ccnc(C#N)n2)cc1, C12H9N3O

25
COc1ccc(-c2ccnc(C#N)n2)cc1
C 3.443 -2.248 0.065
C 0.413 -0.025 -0.081
H 4.524 -2.227 0.027
H -3.566 2.864 1.065
C 1.311 -1.186 0.019
C 1.553 -3.432 0.274
H -2.835 0.783 0.481
N 0.382 -5.738 0.600
H -3.888 4.145 -0.123
N 2.883 -3.451 0.220
C -0.930 -0.157 0.267
C 0.007 2.304 -0.601
H -1.289 -1.120 0.598
H -3.976 2.441 -0.617
O -2.094 3.273 -0.341
C -1.334 2.159 -0.236
C 2.705 -1.083 -0.037
H 0.349 3.268 -0.948
N 0.738 -2.388 0.183
H 1.895 1.362 -0.824
C 0.905 -4.718 0.454
C -3.460 3.160 0.020
H 3.203 -0.132 -0.139
C -1.804 0.921 0.197
C 0.866 1.226 -0.521

Frequencies (harmonic, cm-1): 27, 55, 86, 106, 132, 164, 184, 249, 259, 290, 328, 363, 412, 421, 475, 488, 514, 529, 579, 593, 646, 682, 709, 746, 803, 811, 827, 846, 871, 880, 968, 987, 1003, 1010, 1027, 1075, 1103, 1124, 1145, 1182, 1198, 1214, 1224, 1280, 1297, 1326, 1339, 1354, 1403, 1450, 1472, 1482, 1508, 1517, 1558, 1585, 1620, 1629, 1660, 2295, 3029, 3100, 3165, 3188, 3192, 3211, 3212, 3227, 3227
Zero-point energy: 118.2 kcal/mol
Entropy at 298.15 K (vibrations below 60 cm^-1 counted as 60): 479.3 J/(mol K)
Rotational constants (GHz): 1.397, 0.245, 0.209

COc1ccc(-c2ccnc(C(F)F)n2)cc1, C12H10F2N2O

27
COc1ccc(-c2ccnc(C(F)F)n2)cc1
C -1.629 0.241 2.371
F 2.208 -2.780 -3.167
H 2.537 -1.455 -4.619
H -2.606 -1.278 1.190
H -0.444 1.752 3.309
H -4.216 -0.425 2.573
C 1.865 -1.621 -3.781
H 2.076 2.354 -0.396
C 0.193 0.396 0.251
O -2.456 0.246 3.444
N 2.825 0.461 -3.060
C -0.874 -0.499 0.212
C 0.339 1.210 1.381
C 1.129 0.460 -0.884
C 1.925 -0.480 -2.794
C 2.031 1.515 -1.071
C -1.787 -0.580 1.257
C 2.861 1.464 -2.174
H -0.985 -1.135 -0.654
C -3.557 -0.644 3.414
H 3.578 2.251 -2.368
H -4.091 -0.488 4.344
N 1.085 -0.542 -1.770
F 0.603 -1.772 -4.247
H 1.169 1.898 1.457
H -3.223 -1.681 3.354
C -0.556 1.134 2.430

Frequencies (harmonic, cm-1): 24, 35, 55, 80, 104, 123, 168, 189, 249, 259, 304, 311, 344, 373, 422, 440, 473, 497, 530, 578, 588, 644, 688, 699, 732, 748, 819, 821, 828, 845, 872, 936, 968, 988, 1008, 1009, 1028, 1077, 1109, 1112, 1119, 1140, 1156, 1182, 1198, 1214, 1222, 1274, 1294, 1322, 1338, 1352, 1390, 1407, 1436, 1466, 1480, 1496, 1508, 1517, 1560, 1593, 1628, 1632, 1660, 3028, 3098, 3131, 3163, 3184, 3192, 3209, 3211, 3224, 3225
Zero-point energy: 127.7 kcal/mol
Entropy at 298.15 K (vibrations below 60 cm^-1 counted as 60): 506.0 J/(mol K)
Rotational constants (GHz): 1.006, 0.216, 0.185